Bonds broken and formed, calculated (isolated molecules, 298.15 K, bond dissociation enthalpies in kJ/mol, ±2 kJ/mol)

CC(C)C1CC1C=CF + hydrogen peroxide (OO) -> CC(C)C1CC1O + OC=CF; broken C-C in CC(C)C1CC1C=CF 480.0, O-O in hydrogen peroxide (OO) 209.5; formed C-O in CC(C)C1CC1O 429.6, C-O in OC=CF 464.7; ΔH 689.5 - 894.3 = -204.8 kJ/mol